## Electron affinities of radicals (calculated, gas phase, 298.15 K, machine-learned potential, ±2 kJ/mol)

radical: anion | electron affinity (kJ/mol)
[O]c1noc(SCO)n1: [O-]c1noc(SCO)n1 | 325.5